Conformers, computed (gas phase, atoms numbered as in the SMILES, hydrogens last, from a machine-learned potential, ±0.004 eV)

CCOS(=O)(=O)OC

conformer	shape	relative energy (eV)
1	C1-C2-O3-S4 -96°; C2-O3-S4-O5 38°; O3-S4-O7-C8 -71°	0.000
2	C1-C2-O3-S4 -74°; C2-O3-S4-O5 -161°; O3-S4-O7-C8 71°	0.011
3	C1-C2-O3-S4 -178°; C2-O3-S4-O5 -72°; O3-S4-O7-C8 -72°	0.040
4	C1-C2-O3-S4 178°; C2-O3-S4-O5 172°; O3-S4-O7-C8 178°	0.041
5	C1-C2-O3-S4 97°; C2-O3-S4-O5 -170°; O3-S4-O7-C8 -179°	0.057

COC[C@H]1C=C[C@H](C(C)C)C=C1

conformer	shape	relative energy (eV)
1	C1-O2-C3-C4 -176°; O2-C3-C4-C5 64°; C6-C7-C8-C9 -65°	0.000
2	C1-O2-C3-C4 -178°; O2-C3-C4-C5 64°; C6-C7-C8-C9 66°	0.001
3	C1-O2-C3-C4 178°; O2-C3-C4-C5 173°; C6-C7-C8-C9 56°	0.040
4	C1-O2-C3-C4 -180°; O2-C3-C4-C5 -63°; C6-C7-C8-C9 -60°	0.055

C=C([SiH3])/C=C/C(C)C

conformer	shape	relative energy (eV)
1	C1-C2-C4-C5 -180°; C4-C5-C6-C7 119°	0.000
2	C1-C2-C4-C5 -179°; C4-C5-C6-C7 3°	0.016
3	C1-C2-C4-C5 -44°; C4-C5-C6-C7 117°	0.124
4	C1-C2-C4-C5 -44°; C4-C5-C6-C7 1°	0.137
5	C1-C2-C4-C5 -44°; C4-C5-C6-C7 121°	0.138

C=CO[C@@H](/C=C/O)[S@](C)=O

conformer	shape	relative energy (eV)
1	C1-C2-O3-C4 -10°; C2-O3-C4-C5 88°; O3-C4-C5-C6 0°; C5-C6-O7-H17 -2°; O3-C4-S8-C9 -61°	0.000
2	C1-C2-O3-C4 -4°; C2-O3-C4-C5 80°; O3-C4-C5-C6 -160°; C5-C6-O7-H17 2°; O3-C4-S8-C9 -69°	0.015
3	C1-C2-O3-C4 -175°; C2-O3-C4-C5 88°; O3-C4-C5-C6 0°; C5-C6-O7-H17 -2°; O3-C4-S8-C9 -60°	0.042
4	C1-C2-O3-C4 168°; C2-O3-C4-C5 164°; O3-C4-C5-C6 -161°; C5-C6-O7-H17 180°; O3-C4-S8-C9 -70°	0.051
5	C1-C2-O3-C4 6°; C2-O3-C4-C5 157°; O3-C4-C5-C6 -4°; C5-C6-O7-H17 177°; O3-C4-S8-C9 -65°	0.059

C=CO[C@@H](/C=C\O)[S@](C)=O

conformer	shape	relative energy (eV)
1	C1-C2-O3-C4 4°; C2-O3-C4-C5 155°; O3-C4-C5-C6 -174°; C5-C6-O7-H17 -19°; O3-C4-S8-C9 -78°; hydrogen bond O7-H···O10 1.70 Å	0.000
2	C1-C2-O3-C4 166°; C2-O3-C4-C5 159°; O3-C4-C5-C6 -176°; C5-C6-O7-H17 -19°; O3-C4-S8-C9 -75°; hydrogen bond O7-H···O10 1.69 Å	0.026
3	C1-C2-O3-C4 -173°; C2-O3-C4-C5 74°; O3-C4-C5-C6 -172°; C5-C6-O7-H17 -24°; O3-C4-S8-C9 -74°; hydrogen bond O7-H···O10 1.72 Å	0.073
4	C1-C2-O3-C4 -1°; C2-O3-C4-C5 75°; O3-C4-C5-C6 51°; C5-C6-O7-H17 20°; O3-C4-S8-C9 53°; hydrogen bond O7-H···O10 1.75 Å	0.113
5	C1-C2-O3-C4 -163°; C2-O3-C4-C5 -46°; O3-C4-C5-C6 161°; C5-C6-O7-H17 5°; O3-C4-S8-C9 -80°; hydrogen bond O7-H···O10 1.63 Å	0.139

CC(C)C1=C[C@@H]2C=CC[C@H]1C2

conformer	shape	relative energy (eV)
1	C1-C2-C4-C5 10°	0.000
2	C1-C2-C4-C5 -2°	0.017
3	C1-C2-C4-C5 123°	0.024